## Geometry (calculated, isolated molecules, Å, at the energy minimum)

57
C19H35N3
H -4.126 -1.595 -3.741
C 3.088 0.841 0.276
H -2.492 2.273 -1.169
H -0.894 0.836 -2.347
H -0.857 2.241 -0.480
C 3.715 -0.413 -0.359
H 3.220 1.648 -0.453
C -1.369 0.579 1.487
H 4.192 -2.475 0.072
H -5.034 -3.280 -2.188
H -0.863 -0.284 1.041
C 2.938 0.965 2.827
H 1.118 2.751 0.791
H 1.752 2.748 3.152
H 2.705 -0.100 2.872
C 1.578 0.661 0.477
H 2.804 -1.881 0.977
C -2.188 -1.409 -2.828
H 5.505 -0.987 -1.441
H -0.838 2.518 2.201
H 1.073 0.586 -0.488
H 5.800 0.158 -0.139
C 5.098 -0.115 -0.929
H -2.477 -1.463 -0.136
H -1.448 -2.043 -2.332
C 1.021 1.798 1.312
N -2.325 1.215 0.583
N -1.367 0.502 -1.515
H 4.765 0.819 1.676
C -0.340 1.560 2.016
C 1.637 1.744 2.730
H 0.047 1.375 4.088
H -3.895 0.026 1.266
H -5.187 -0.931 -1.423
H 5.061 0.710 -1.641
C -3.491 0.377 0.315
C -3.429 -2.224 -3.179
H -1.719 -1.015 -3.734
H -4.906 -1.986 -0.047
H 1.383 -0.278 0.998
H -3.161 -3.057 -3.830
H -3.291 0.375 -2.397
C -4.125 -2.739 -1.921
H 3.958 2.358 1.565
C -4.450 -1.598 -0.961
H -1.934 0.214 2.348
C -2.545 -0.269 -1.892
H 3.484 1.216 3.738
C 3.781 1.280 1.590
H -4.255 1.011 -0.151
H -3.467 -3.452 -1.416
C -1.744 1.639 -0.672
C 3.784 -1.606 0.590
H 3.065 -0.691 -1.196
H 4.436 -1.396 1.440
C -3.201 -0.797 -0.618
N 0.406 1.059 3.196
SMILES: CC(C)[C@@H]1CC[C@@H]2N[C@H](CN3CN[C@H]4CCCC[C@@H]4C3)[C@@H]2C1